# Geometry, calculated (isolated molecules, Å, at the energy minimum)

39
C13H22O3S
O -2.4952 2.8097 -0.9912
H -1.8943 -0.0154 -1.2983
H -3.7571 1.2437 -0.5276
C 2.2453 -1.7005 0.3450
H 2.2045 -2.4985 2.3412
C -1.7201 0.5521 -0.3837
H 1.2669 -4.2961 0.0594
H 3.0009 -0.9557 0.6012
H 0.6922 -0.6104 1.3548
C 0.0278 3.3655 0.6986
H 1.0745 1.5788 1.1869
O 0.5614 -0.5604 -1.9753
H -0.9816 3.7665 0.7444
H -2.8515 1.9636 0.8058
H -1.0143 -3.6829 0.7461
C 0.0583 1.8549 0.8974
H 2.4479 -2.0410 -0.6730
H 3.2441 -3.3947 1.2464
H -1.8192 -0.1529 0.4414
C 2.2893 -2.8740 1.3169
H 0.0306 -1.3480 -1.8124
C 0.7536 0.0502 -0.7114
C -0.3046 1.1343 -0.4259
C 0.8761 -1.0373 0.3603
H -2.0253 1.7586 -2.7158
H 0.3271 1.7620 -2.4259
S 0.6985 3.6019 -0.9626
C -2.7795 1.6379 -0.2334
H -1.5857 3.4727 -2.6588
H 1.7128 0.5742 -0.7653
H -0.6058 1.5469 1.7081
H 1.0807 -4.6164 1.7833
C -0.1737 -3.0528 1.0288
C -1.6258 2.5556 -2.0767
C 1.1318 -3.8240 1.0349
O -0.1477 -1.9918 0.0847
H 0.6612 3.8880 1.4124
C -0.2327 2.1751 -1.5870
H -0.3710 -2.6395 2.0264

Structure: O[C@H]([C@@H]1CCCCO1)[C@]12CCOC[C@H]1SCC2

21
C7H8FN4P
C 0.7246 0.3239 -0.2960
C 0.7565 1.4703 2.0698
N 1.2436 -0.4192 0.7191
H -0.2975 -2.3277 -0.8860
N 0.3022 2.1502 1.0325
F 1.7488 -0.4836 2.9118
H 1.4530 -2.5092 -1.1295
H 0.3543 -2.6998 -2.5005
C -2.0322 -0.3911 -1.5227
N 0.2857 1.5635 -0.1719
C 1.2459 0.1627 1.8623
H 1.3437 1.6713 4.0015
H 0.5587 3.0234 3.3230
H -1.0361 1.1739 -2.5052
H -3.5566 -1.1708 -0.0365
C -2.8304 -0.8158 -0.7244
H -1.1976 -0.3028 -3.4520
C 0.5272 -2.1519 -1.5744
C -1.0180 0.0859 -2.4486
P 0.7208 -0.3813 -1.9878
N 0.7034 2.0282 3.3156

Structure: C#CC[P@](C)c1nnc(N)c(F)n1

18
C8H7NO2
H 2.0404 -1.7096 -2.0228
O 0.3396 0.8012 0.1881
O 0.7567 -0.5040 -3.2100
N -2.3188 0.1605 4.0653
C 0.1799 -0.0105 -0.8987
H 1.2899 1.3007 -2.2233
H -1.1226 -1.6755 -1.3667
C -0.5524 1.1389 2.4020
H 0.4315 1.1032 2.8716
H -0.7856 2.1885 2.2178
C 1.0566 0.2570 -2.0470
H -2.0408 -1.2014 1.1940
C -1.2670 -0.6787 0.6596
C 1.9926 -0.7604 -2.5400
C -0.5524 0.3721 1.1243
C -1.5369 0.5975 3.3360
C -0.7882 -0.9288 -0.6695
H 2.8774 -0.4509 -3.0807

Structure: N#CCc1ccc([C@H]2CO2)o1

39
C12H22N4O
C -2.4314 -0.8951 0.9976
H -2.7519 0.0618 -0.9145
C 1.0370 0.3169 1.0865
H 0.1491 2.2188 1.3179
H -0.7118 0.9514 2.1234
H -0.7845 -0.4448 -5.1518
H 1.7356 -2.9097 0.6859
H -0.2142 -0.9123 2.7961
C -1.5148 -2.0198 1.4717
C -1.9202 -0.1454 -0.2381
O 1.8420 0.7131 -0.0187
H 2.5972 -1.5303 0.0103
H -2.0071 -2.5574 2.2868
C -0.4417 0.9969 -2.3875
H 1.3411 0.0854 -1.7497
C 2.7451 1.7583 0.2776
C -1.2477 1.1967 0.0599
H 2.2287 2.6566 0.6231
N 0.6361 -0.5038 -3.6140
H -2.0348 1.8446 0.4592
H 3.4631 1.4467 1.0398
N -1.1775 0.8431 -3.4799
H -2.6218 -0.1961 1.8184
C -0.4743 -0.0791 -4.1889
H -1.5904 2.5198 -1.6172
H 0.3453 -2.5072 2.3819
C -0.2047 1.1920 1.1886
H -1.3861 -2.7334 0.6540
H 2.5785 -1.7810 1.7682
H 0.0637 2.5529 -1.0324
N 0.7532 -1.0880 0.9112
N 0.6382 0.2053 -2.4634
H -3.3977 -1.3441 0.7632
C -0.7801 1.8953 -1.2457
C -0.1311 -1.6190 1.9635
C 1.9869 -1.8636 0.8431
H 3.2732 1.9890 -0.6431
H 1.6441 0.4777 2.0013
H -1.2341 -0.7923 -0.7842

Structure: CO[C@H]1C[C@@H](Cc2ncn[nH]2)CCCCN1C

24
C5H2F3N7O5S2
S 0.4007 0.0790 1.6333
C -2.1544 0.8198 -0.5778
N -0.3123 -2.5102 1.4130
O 1.4905 -0.2353 -0.6540
N 0.6081 1.9157 -0.3037
O -0.9122 0.3716 2.1061
O -0.9568 -1.0395 -1.3487
C 0.4134 0.5327 -0.1755
S 2.1302 -2.4285 1.9757
H -0.2368 2.4576 -0.1639
O 1.5673 0.6719 2.2058
O -3.3234 0.2303 -0.7307
N -2.2473 2.0829 -0.3041
F 1.1204 0.4101 -2.7663
N 1.3888 -3.9094 1.7646
C -0.9118 0.0110 -0.7747
C 2.0357 0.0766 -1.8688
C 0.6556 -1.6687 1.6640
N 0.1442 -3.7839 1.4800
H 1.3739 2.2465 0.2706
F 2.9048 1.0723 -1.7719
N -3.6037 2.3169 -0.2770
N -4.2535 1.2765 -0.5130
F 2.6787 -0.9959 -2.2830

Structure: N[C@](OC(F)(F)F)(C(=O)c1nnno1)S(=O)(=O)c1nnns1

40
C13H22N4O
N -4.7796 1.9699 1.2438
C 0.3912 -1.1674 1.5671
C -4.1812 3.0354 0.6934
H 0.1544 -2.2289 1.4709
N -2.0806 1.9164 0.5226
C -2.5777 -1.4912 1.6550
H 0.2675 -0.8874 2.6160
C 2.7880 -0.1342 -2.2840
H 3.1271 -1.4733 -0.2911
C -4.0346 0.8953 1.4365
H 2.4527 -1.6509 1.8039
C 1.8026 -0.1969 -1.1212
C 4.1771 0.3600 -1.9392
C 1.8525 -0.9820 1.1864
H 0.0726 0.6567 -2.0379
N -1.8868 -0.2508 1.3552
C -2.6573 0.8544 1.0959
C -0.5657 -0.3345 0.7183
H -4.5298 0.0409 1.8733
H 5.7195 -0.3073 -0.9355
H 4.7386 0.5431 -2.8587
H 2.8608 -1.1245 -2.7411
H -3.2771 -1.7796 0.8635
H 1.8701 0.7613 -0.5790
H -3.1285 -1.4105 2.5910
H 2.1553 0.0479 1.4335
H -4.7836 3.9176 0.5322
H -2.3705 3.8481 -0.1258
H -1.8479 -2.2839 1.7723
H 2.3786 0.5384 -3.0415
N 2.1366 -1.2921 -0.2103
H 0.4156 -0.9873 -2.5529
O 4.8437 -0.6282 -1.1535
H -0.6189 -1.9585 -0.6899
C 0.3826 -0.3288 -1.6809
C -2.8473 2.9929 0.3363
H -1.6553 -0.6048 -1.1137
H 4.1104 1.3016 -1.3856
H -0.2024 0.6912 0.6915
C -0.6727 -0.8684 -0.7169

Structure: CN(c1cnccn1)[C@H]1CCN[C@@H](CCO)CC1